**Electron affinities of radicals (calculated, gas phase, 298.15 K, ±0.02 eV)**

radical: anion; electron affinity (eV)
COC1CCC(C[NH])C1: COC1CCC(C[NH-])C1; 0.886
[NH]C=CCC(F)F: [NH-]C=CCC(F)F; 1.575
[O]Cc1cccc(CC2CCC2)c1: [O-]Cc1cccc(CC2CCC2)c1; 2.163
CP(C)c1csnc1[N]C(=O)NC1CCNC2CCCCC2C1: CP(C)c1csnc1[N-]C(=O)NC1CCNC2CCCCC2C1; 2.990
CP(C)c1csnc1NC(=O)[N]C1CCNC2CCCCC2C1: CP(C)c1csnc1NC(=O)[N-]C1CCNC2CCCCC2C1; 2.817
CP(C)c1csnc1NC(=O)NC1CC[N]C2CCCCC2C1: CP(C)c1csnc1NC(=O)NC1CC[N-]C2CCCCC2C1; 1.099
Cc1cc(C([O])=O)cc(N(C)C)c1: Cc1cc(C(=O)[O-])cc(N(C)C)c1; 3.476
[CH2]C(=O)Oc1ccc(C(C)=O)o1: [CH2-]C(=O)Oc1ccc(C(C)=O)o1; 2.684
[CH2]C(=O)c1ccc(OC(C)=O)o1: [CH2-]C(=O)c1ccc(OC(C)=O)o1; 2.204
[C]#CC1CCCC(OC(C)=O)C1: [C-]#CC1CCCC(OC(C)=O)C1; 3.080
C#CC1CCCC(OC([CH2])=O)C1: C#CC1CCCC(OC([CH2-])=O)C1; 1.862
COC[N]C(=O)CS: COC[N-]C(=O)CS; 3.231
COCNC(=O)[CH]S: COCNC(=O)[CH-]S; 1.814
COCNC(=O)C[S]: COCNC(=O)C[S-]; 2.734
CC(C)(COC(=O)[C]1CCCSC1)c1nncc2[nH]ccc12: CC(C)(COC(=O)[C-]1CCCSC1)c1nncc2[nH]ccc12; 2.093
CC(C)(COC(=O)C1CCCSC1)c1nncc2c1C=C[N]2: CC(C)(COC(=O)C1CCCSC1)c1nncc2[n-]ccc12; 3.470